Computed conformers (isolated molecules, atoms numbered as in the SMILES, hydrogens last, ±0.4 kJ/mol)

**C/N=C(\Cl)CC(=O)O**

conformer: shape, ΔE (kJ/mol)
1: N2-C3-C5-C6 0°; C3-C5-C6-O7 -180°; C5-C6-O8-H14 -1°; hydrogen bond O8-H···N2 1.76 Å, 0.00
2: N2-C3-C5-C6 109°; C3-C5-C6-O7 -14°; C5-C6-O8-H14 178°, 3.51
3: N2-C3-C5-C6 119°; C3-C5-C6-O7 141°; C5-C6-O8-H14 -179°, 4.93
4: N2-C3-C5-C6 106°; C3-C5-C6-O7 -9°; C5-C6-O8-H14 -2°, 26.07

**CC(=O)NC(=O)/C=C/[C@@H](O)F**

1: C1-C2-N4-C5 -1°; C2-N4-C5-O6 1°; N4-C5-C7-C8 175°; C7-C8-C9-O10 10°; C8-C9-O10-H19 -172°, 0.00
2: C1-C2-N4-C5 1°; C2-N4-C5-O6 -1°; N4-C5-C7-C8 -175°; C7-C8-C9-O10 -124°; C8-C9-O10-H19 -170°, 0.61
3: C1-C2-N4-C5 0°; C2-N4-C5-O6 -1°; N4-C5-C7-C8 180°; C7-C8-C9-O10 115°; C8-C9-O10-H19 49°, 3.22
4: C1-C2-N4-C5 -1°; C2-N4-C5-O6 0°; N4-C5-C7-C8 179°; C7-C8-C9-O10 129°; C8-C9-O10-H19 -175°, 3.48
5: C1-C2-N4-C5 -3°; C2-N4-C5-O6 -4°; N4-C5-C7-C8 -31°; C7-C8-C9-O10 -130°; C8-C9-O10-H19 -171°, 7.28

**CC(=O)NC(=O)/C=C\[C@@H](O)F**

1: C1-C2-N4-C5 3°; C2-N4-C5-O6 -2°; N4-C5-C7-C8 -154°; C7-C8-C9-O10 -60°; C8-C9-O10-H19 53°; hydrogen bond O10-H···O6 1.78 Å, 0.00
2: C1-C2-N4-C5 179°; C2-N4-C5-O6 -174°; N4-C5-C7-C8 -150°; C7-C8-C9-O10 -66°; C8-C9-O10-H19 53°; hydrogen bond O10-H···O6 1.82 Å, 3.66
3: C1-C2-N4-C5 0°; C2-N4-C5-O6 0°; N4-C5-C7-C8 167°; C7-C8-C9-O10 75°; C8-C9-O10-H19 -78°; hydrogen bond O10-H···O6 2.03 Å, 4.97
4: C1-C2-N4-C5 0°; C2-N4-C5-O6 1°; N4-C5-C7-C8 169°; C7-C8-C9-O10 123°; C8-C9-O10-H19 -168°, 6.11
5: C1-C2-N4-C5 -179°; C2-N4-C5-O6 175°; N4-C5-C7-C8 164°; C7-C8-C9-O10 79°; C8-C9-O10-H19 -77°; hydrogen bond O10-H···O6 2.05 Å, 8.34